Calculated tautomers (gas phase, 298.15 K, ±0.014 eV)

tautomer A	tautomer B	ΔH (A to B) (eV)	ΔG (A to B) (eV)
NC1CCC(=O)N1	NC1CCC(O)=N1	0.480	0.485
NC1CCC(=O)N1	NC1CC=C(O)N1	1.144	1.149
CCCSC(C)=O	C=C(O)SCCC	0.916	0.947